# Electron affinities of radicals (computed, isolated molecules, 298.15 K, ±0.017 eV)

radical           anion              electron affinity (eV)
N#C[CH]N          N#C[CH-]N          0.939
Cc1ccc(C[NH])cc1  Cc1ccc(C[NH-])cc1  0.996
[NH]CC(F)(F)F     [NH-]CC(F)(F)F     1.385
N#CC[NH]          N#CC[NH-]          1.551